Calculated electron affinities of radicals (isolated molecules, 298.15 K, machine-learned potential, ±2 kJ/mol)

radical	anion	electron affinity (kJ/mol)
CC(=O)c1ccc(C[NH])o1	CC(=O)c1ccc(C[NH-])o1	133.2
COC[C](F)C(=O)NCCc1ccccc1	COC[C-](F)C(=O)NCCc1ccccc1	171.3
[CH2]C(=O)c1ccc(CN)o1	[CH2-]C(=O)c1ccc(CN)o1	203.6
COc1cnc([S])cn1	COc1cnc([S-])cn1	249.4
C=CC[N]C(=O)OCC	C=CC[N-]C(=O)OCC	263.6
COCC(F)C(=O)[N]CCc1ccccc1	COCC(F)C(=O)[N-]CCc1ccccc1	304.3